Computed bond dissociation enthalpies of CCC1CCC(c2ccccc2)CC1 (gas phase, 298.15 K, machine-learned potential, ±0.6 kcal/mol)

bond: radicals formed; bond dissociation enthalpy (kcal/mol)
C-C: [CH3] + [CH2]C1CCC(c2ccccc2)CC1; 89.1
C-C: [CH2]C + [CH]1CCC(c2ccccc2)CC1; 87.8
C-C: CCC1CC[CH]CC1 + [c]1ccccc1; 102.1
C-H: [CH2]CC1CCC(c2ccccc2)CC1 + [H]; 100.8
C-H: C[CH]C1CCC(c2ccccc2)CC1 + [H]; 98.6
C-H: CC[C]1CCC(c2ccccc2)CC1 + [H]; 97.4
C-H: CCC1[CH]CC(c2ccccc2)CC1 + [H]; 99.1
C-H: CCC1C[CH]C(c2ccccc2)CC1 + [H]; 98.9
C-H: CCC1CC[C](c2ccccc2)CC1 + [H]; 89.5
C-H: CCC1CCC(c2[c]cccc2)CC1 + [H]; 111.8
C-H: CCC1CCC(c2c[c]ccc2)CC1 + [H]; 112.3
C-H: CCC1CCC(c2cc[c]cc2)CC1 + [H]; 112.8